# Enthalpies of isomers, calculated (gas phase, 298.15 K)

## C6H11NO (±1.5 kJ/mol)

{"isomer": "COC=C=CN(C)C", "relative_enthalpy_kj_per_mol": 194.1}
{"isomer": "COCC=C=CCN", "relative_enthalpy_kj_per_mol": 172.6}
{"isomer": "NC/C=C/C=C/CO", "relative_enthalpy_kj_per_mol": 69.7}
{"isomer": "CC(=O)/C=C/N(C)C", "relative_enthalpy_kj_per_mol": 6.4}
{"isomer": "CC/C=C/C(=O)CN", "relative_enthalpy_kj_per_mol": 0.0}

## C5H5F3O (±1.7 kJ/mol)

{"isomer": "FC(F)(F)OC1=CCC1", "relative_enthalpy_kj_per_mol": 74.9}
{"isomer": "O=C1CC[C@H]1C(F)(F)F", "relative_enthalpy_kj_per_mol": 0.0}

## C17H25N5S (±1.4 kJ/mol)

{"isomer": "NCc1c[nH]nc1CS[C@]1(C#C[C@H]2C[C@H]3CC[C@@H]3N2)CCCN1", "relative_enthalpy_kj_per_mol": 95.4}
{"isomer": "NCc1c[nH]nc1CS[C@]1(C#C[C@H]2C[C@@H]3CC[C@H]3N2)CCCN1", "relative_enthalpy_kj_per_mol": 94.5}
{"isomer": "NCc1c[nH]nc1CS[C@]1(C#C[C@H]2C[C@@H]3CC[C@@H]3N2)CCCN1", "relative_enthalpy_kj_per_mol": 1.1}
{"isomer": "NCc1c[nH]nc1CS[C@]1(C#C[C@@H]2C[C@H]3CC[C@H]3N2)CCCN1", "relative_enthalpy_kj_per_mol": 0.0}

## C8H9ClN2O3 (±3 kJ/mol)

{"isomer": "N[C@](O)(C[N+](=O)[O-])c1ccc(Cl)cc1", "relative_enthalpy_kj_per_mol": 15.3}
{"isomer": "N[C@](O)(Cl)Cc1ccc([N+](=O)[O-])cc1", "relative_enthalpy_kj_per_mol": 0.0}

## C13H17N (±1 kJ/mol)

{"isomer": "C=C[C@H](C)C[C@H](C=C)c1ccncc1", "relative_enthalpy_kj_per_mol": 4.7}
{"isomer": "C=C[C@H](C)C[C@@H](C=C)c1ccncc1", "relative_enthalpy_kj_per_mol": 0.0}

## C5H10ClN (±0.7 kJ/mol)

{"isomer": "C/N=C(/C)CCCl", "relative_enthalpy_kj_per_mol": 9.2}
{"isomer": "C/N=C(\\C)CCCl", "relative_enthalpy_kj_per_mol": 0.0}

## C12H13ClF2N2O3S (±1.3 kJ/mol)

{"isomer": "O=S(=O)(CC#Cc1ncc[nH]1)[C@H]1CCCO[C@]1(Cl)C(F)F", "relative_enthalpy_kj_per_mol": 22.2}
{"isomer": "O=S(=O)(CC#Cc1ncc[nH]1)[C@H]1CCCO[C@@]1(Cl)C(F)F", "relative_enthalpy_kj_per_mol": 0.0}

## C9H9FN4 (±3 kJ/mol)

{"isomer": "F[C@H]1C[C@H](C#Cc2cnccn2)NN1", "relative_enthalpy_kj_per_mol": 193.6}
{"isomer": "Fc1nncn1CNc1ccccc1", "relative_enthalpy_kj_per_mol": 0.0}